Conformers (computed, gas phase, atoms numbered as in the SMILES, hydrogens last, from a machine-learned potential, ±0.1 kcal/mol)

**COc1ccc(COC(=O)OCC2CCC2)cc1**

| conformer | shape | energy above the lowest (kcal/mol) |
| --- | --- | --- |
| 1 | C1-O2-C3-C4 -179°; C5-C6-C7-O8 78°; C6-C7-O8-C9 82°; C7-O8-C9-O10 5°; O8-C9-O11-C12 -180° | 0.00 |
| 2 | C1-O2-C3-C4 1°; C5-C6-C7-O8 -81°; C6-C7-O8-C9 -83°; C7-O8-C9-O10 -5°; O8-C9-O11-C12 180° | 0.12 |
| 3 | C1-O2-C3-C4 180°; C5-C6-C7-O8 -98°; C6-C7-O8-C9 83°; C7-O8-C9-O10 4°; O8-C9-O11-C12 178° | 0.50 |
| 4 | C1-O2-C3-C4 180°; C5-C6-C7-O8 97°; C6-C7-O8-C9 -83°; C7-O8-C9-O10 -5°; O8-C9-O11-C12 179° | 0.60 |
| 5 | C1-O2-C3-C4 179°; C5-C6-C7-O8 -99°; C6-C7-O8-C9 82°; C7-O8-C9-O10 4°; O8-C9-O11-C12 -178° | 0.65 |

**CC(=O)c1cc(C/C(O)=C/NO)c(OC(F)(F)F)nc1F**

| conformer | shape | energy above the lowest (kcal/mol) |
| --- | --- | --- |
| 1 | C1-C2-C4-C5 -178°; C5-C6-C7-C8 -99°; C6-C7-C8-O9 -172°; C7-C8-O9-H28 179°; C8-C10-N11-O12 10°; hydrogen bond O9-H···O12 1.85 Å | 0.00 |
| 2 | C1-C2-C4-C5 180°; C5-C6-C7-C8 95°; C6-C7-C8-O9 176°; C7-C8-O9-H28 -179°; C8-C10-N11-O12 -10°; hydrogen bond O9-H···O12 1.85 Å | 0.01 |
| 3 | C1-C2-C4-C5 180°; C5-C6-C7-C8 82°; C6-C7-C8-O9 62°; C7-C8-O9-H28 -176°; C8-C10-N11-O12 -12°; hydrogen bond O9-H···O12 1.86 Å | 0.13 |
| 4 | C1-C2-C4-C5 -177°; C5-C6-C7-C8 63°; C6-C7-C8-O9 65°; C7-C8-O9-H28 -175°; C8-C10-N11-O12 -15°; hydrogen bond O9-H···O12 1.87 Å | 0.24 |
| 5 | C1-C2-C4-C5 -176°; C5-C6-C7-C8 95°; C6-C7-C8-O9 63°; C7-C8-O9-H28 17°; C8-C10-N11-O12 132° | 0.68 |